Calculated positions (Å) and forces (kcal/mol/Å, ±0.2), a distorted molecule. Atoms in the order of the SMILES, hydrogens last

## C#CCCC(=O)C[C@H](O)CC

Energy above the relaxed shape: 8.0 kcal/mol

atom  x (Å)   y (Å)   z (Å)   Fx (kcal/mol/Å)  Fy (kcal/mol/Å)  Fz (kcal/mol/Å)
C1    -3.050  1.084   1.448   2.6              45.5             26.1
C2    -3.166  0.079   0.845   -1.1             -72.3            -40.1
C3    -3.206  -1.198  0.099   -0.8             9.2              -24.3
C4    -1.884  -1.961  0.103   34.7             16.1             23.6
C5    -0.808  -1.089  -0.585  11.2             6.9              -10.5
O6    -0.867  -0.845  -1.785  -5.5             -7.8             18.4
C7    0.351   -0.515  0.258   -23.2            -42.7            1.1
C8    1.261   0.390   -0.502  3.3              12.7             13.3
O9    1.874   -0.248  -1.576  0.6              -15.1            -18.6
C10   2.351   0.917   0.408   -14.7            23.5             12.7
C11   3.203   1.961   -0.308  47.1             -55.5            21.3
H12   -3.013  1.996   1.960   1.6              12.1             7.6
H13   -3.445  -1.002  -0.971  0.0              0.6              17.1
H14   -3.971  -1.847  0.483   -10.5            -2.9             5.9
H15   -1.935  -2.911  -0.440  -4.8             5.4              3.4
H16   -1.544  -2.131  1.164   -9.4             -1.6             -24.1
H17   0.910   -1.406  0.635   -5.9             12.5             -2.6
H18   -0.110  -0.037  1.120   1.2              3.5              3.6
H19   0.676   1.220   -0.875  -6.0             10.7             -1.7
H20   1.149   -0.511  -2.164  6.6              1.0              2.3
H21   2.959   0.078   0.737   1.6              -0.7             2.4
H22   1.853   1.382   1.313   13.2             -12.7            -19.7
H23   3.726   1.478   -1.151  -7.6             9.4              6.1
H24   3.967   2.344   0.372   1.6              -1.8             -0.4
H25   2.665   2.775   -0.617  -35.9            43.9             -22.9